Proton affinities of COC(=O)c1coc(NC(C)=O)n1 (computed, gas phase, 298.15 K, from a machine-learned potential, ±2 kJ/mol)

ion formed	atom	proton affinity (kJ/mol)
COC(=O)c1coc(NC(C)=O)[nH+]1	N	937
COC(=O)c1coc(NC(C)=[OH+])n1	O	893